Electron affinities of radicals (calculated, isolated molecules, 298.15 K, ±3 kJ/mol)

radical                                  anion                                     electron affinity (kJ/mol)
[CH2]C(=O)Nc1cc2cccc(OC(C)=O)c2[nH]1     [CH2-]C(=O)Nc1cc2cccc(OC(C)=O)c2[nH]1     234
[CH2]C(=O)Oc1cccc2cc(NC(C)=O)[nH]c12     [CH2-]C(=O)Oc1cccc2cc(NC(C)=O)[nH]c12     245
[CH2]S(=O)(=O)c1cccc2cc(NC(C)=O)[nH]c12  [CH2-]S(=O)(=O)c1cccc2cc(NC(C)=O)[nH]c12  247
[CH2]C(=O)Nc1cc2cccc(S(C)(=O)=O)c2[nH]1  [CH2-]C(=O)Nc1cc2cccc(S(C)(=O)=O)c2[nH]1  248
CC(=O)[N]c1cc2cccc(OC(C)=O)c2[nH]1       CC(=O)[N-]c1cc2cccc(OC(C)=O)c2[nH]1       268
CC(=O)NC1=Cc2cccc(OC(C)=O)c2[N]1         CC(=O)Nc1cc2cccc(OC(C)=O)c2[n-]1          280
CC(=O)[N]c1cc2cccc(S(C)(=O)=O)c2[nH]1    CC(=O)[N-]c1cc2cccc(S(C)(=O)=O)c2[nH]1    289
CC(=O)NC1=Cc2cccc(S(C)(=O)=O)c2[N]1      CC(=O)Nc1cc2cccc(S(C)(=O)=O)c2[n-]1       308